**Calculated reaction enthalpies from bond strengths (gas phase, 298.15 K, bond dissociation enthalpies in kcal/mol, ±0.5 kcal/mol)**

c1ccc(Cc2ccncc2C2CC2)cc1 + hydrogen chloride (Cl) -> chlorobenzene (Clc1ccccc1) + Cc1ccncc1C1CC1; broken C-C in c1ccc(Cc2ccncc2C2CC2)cc1 92.2, Cl-H in hydrogen chloride (Cl) 103.0; formed C-Cl in chlorobenzene (Clc1ccccc1) 96.9, C-H in Cc1ccncc1C1CC1 90.7; ΔH 195.2 - 187.6 = 7.6 kcal/mol

O=C(NCBr)c1cccc(F)c1 + hydrogen ([H][H]) -> O=Cc1cccc(F)c1 + NCBr; broken C-N in O=C(NCBr)c1cccc(F)c1 96.0, H-H in hydrogen ([H][H]) 104.1; formed C-H in O=Cc1cccc(F)c1 91.3, N-H in NCBr 104.2; ΔH 200.1 - 195.5 = 4.6 kcal/mol

C=CCSSCCC#N + bromine (BrBr) -> N#CCBr + C=CCSSCBr; broken C-C in C=CCSSCCC#N 77.7, Br-Br in bromine (BrBr) 46.0; formed C-Br in N#CCBr 58.0, C-Br in C=CCSSCBr 64.0; ΔH 123.7 - 122.0 = 1.7 kcal/mol